Bond dissociation enthalpies of CC(C)(C)CNC(=O)C(N)S, calculated (isolated molecules, 298.15 K, from a machine-learned potential, ±0.02 eV):

| bond | radicals formed | bond dissociation enthalpy (eV) |
| --- | --- | --- |
| N-H | CC(C)(C)C[N]C(=O)C(N)S + hydrogen atom ([H]) | 4.759 |
| C-H | [CH2]C(C)(C)CNC(=O)C(N)S + hydrogen atom ([H]) | 4.437 |
| N-H | CC(C)(C)CNC(=O)C([NH])S + hydrogen atom ([H]) | 4.427 |
| C-N | [CH2]C(C)(C)C + [NH]C(=O)C(N)S | 4.368 |
| C-N | CC(C)(C)C[NH] + NC(S)[C]=O | 4.338 |
| C-H | CC(C)(C)[CH]NC(=O)C(N)S + hydrogen atom ([H]) | 4.088 |
| S-H | CC(C)(C)CNC(=O)C(N)[S] + hydrogen atom ([H]) | 3.839 |
| C-C | methyl radical ([CH3]) + C[C](C)CNC(=O)C(N)S | 3.836 |
| C-C | tert-butyl radical (C[C](C)C) + [CH2]NC(=O)C(N)S | 3.533 |
| C-H | CC(C)(C)CNC(=O)[C](N)S + hydrogen atom ([H]) | 3.468 |
| C-C | CC(C)(C)CN[C]=O + N[CH]S | 3.445 |
| C-N | CC(C)(C)CNC(=O)[CH]S + amino radical ([NH2]) | 3.223 |
| C-S | CC(C)(C)CNC(=O)[CH]N + sulfanyl radical ([SH]) | 2.696 |